Computed isomers (isolated molecules, 298.15 K)

C7H11NO (±0.19 kcal/mol):

isomer	enthalpy above the lowest of these (kcal/mol)
CC(C)/C=C/C=N/C=O	0.0
CC(C)/C=C/C=N\C=O	1.7
CC(C)/C=C\C=N\C=O	1.9
CC(C)/C=C\C=N/C=O	3.9

C8H15NO2 (±0.2 kcal/mol):

isomer	enthalpy above the lowest of these (kcal/mol)
COC(=O)/C=N/CC(C)(C)C	0.0
COC(=O)/C=N\CC(C)(C)C	2.0

C13H13N5O3S (±0.9 kcal/mol):

isomer	enthalpy above the lowest of these (kcal/mol)
CSc1cccc(C(N)=O)c1C(=O)NC(=O)Nc1cc[nH]n1	0.0
CS(=O)(=O)c1ccc(C(=O)N[C@H]2CCc3ncnnc32)cn1	55.4
O=S(=O)(Nc1ncon1)c1cccc(CCn2cccn2)c1	73.3
OC[C@H](c1cnns1)c1cccc(O)c1CNc1cnno1	95.1
C[C@]1(/C(CC(=O)c2nccc3ncnnc23)=N\O)CSCO1	105.3
C#Cc1cc(C(=O)Nc2c(OC)sc(NO)c2N)cc(N)n1	106.9
CCOc1ccc(/N=C/[C@]2(N)CS2)c(C(=O)c2nnno2)c1	109.3
CS[C@](C)(C(=O)c1ccc(NN)c2cocc12)c1nnno1	116.1
C#C[C@](C)(CC(=O)Oc1nonc1N)c1cncnc1SC	121.5
C#Cc1cn(CCCS(=O)(=O)c2cncc(/C=N/O)c2)nn1	139.8

C7H13NOS (±0.2 kcal/mol):

isomer	enthalpy above the lowest of these (kcal/mol)
C1CC[C@H]2NCO[C@H]2SC1	0.0
C1CC[C@H]2NCO[C@@H]2SC1	7.1

C9H18NO2PSi (±0.2 kcal/mol):

isomer	enthalpy above the lowest of these (kcal/mol)
CP(C)[C@H]1C(=O)NC(=O)[C@@H]1[Si](C)(C)C	0.0
CP(C)[C@H]1C(=O)NC(=O)[C@H]1[Si](C)(C)C	3.5

C10H16N2O2S (±0.2 kcal/mol):

isomer	enthalpy above the lowest of these (kcal/mol)
CS(=O)(=O)[C@]12CC[C@@H](C#N)C[C@@]1(N)CC2	0.0
CS(=O)(=O)[C@]12CC[C@H](C#N)C[C@@]1(N)CC2	0.6
CS(=O)(=O)[C@]12CC[C@@H](C#N)C[C@]1(N)CC2	18.5
CS(=O)(=O)[C@]12CC[C@H](C#N)C[C@]1(N)CC2	19.4

C10H10O2 (±0.5 kcal/mol):

isomer	enthalpy above the lowest of these (kcal/mol)
Cc1cc2ccc(CO)cc2o1	0.0
CC(=O)O[C@H]1C=CC2=CC=C[C@@H]21	22.5
C#C/C=C/C=C/C=C\OC(C)=O	57.8
C=C/C=C(\C#CC)C(=O)[C@H]1CO1	84.6

C2H9NO2Si (±0.3 kcal/mol):

isomer	enthalpy above the lowest of these (kcal/mol)
CO[SiH2]OCN	0.0
COCO[SiH2]N	8.1
NC[SiH2]OCO	22.5
NCO[SiH2]CO	29.0